Computed enthalpies of homolysis (isolated molecules, 298.15 K, some bonds left out, from a machine-learned potential, ±2 kJ/mol)

**CC(O)C(O)c1ccc([N+](=O)[O-])cc1**

bond: radicals formed; enthalpy of homolysis (kJ/mol)
C-H: CC(O)C(O)c1c[c]c([N+](=O)[O-])cc1 + hydrogen atom ([H]); 483.1
C-H: CC(O)C(O)c1[c]cc([N+](=O)[O-])cc1 + hydrogen atom ([H]); 474.0
O-H: CC([O])C(O)c1ccc([N+](=O)[O-])cc1 + hydrogen atom ([H]); 447.2
O-H: CC(O)C([O])c1ccc([N+](=O)[O-])cc1 + hydrogen atom ([H]); 446.6
C-H: [CH2]C(O)C(O)c1ccc([N+](=O)[O-])cc1 + hydrogen atom ([H]); 427.8
C-C: CC(O)[CH]O + O=[N+]([O-])c1cc[c]cc1; 425.1
C-O: C[CH]C(O)c1ccc([N+](=O)[O-])cc1 + hydroxyl radical ([OH]); 408.2
C-H: C[C](O)C(O)c1ccc([N+](=O)[O-])cc1 + hydrogen atom ([H]); 394.5
C-C: methyl radical ([CH3]) + O=[N+]([O-])c1ccc(C(O)[CH]O)cc1; 371.8
C-O: CC(O)[CH]c1ccc([N+](=O)[O-])cc1 + hydroxyl radical ([OH]); 358.8
C-H: CC(O)[C](O)c1ccc([N+](=O)[O-])cc1 + hydrogen atom ([H]); 341.2
C-N: CC(O)C(O)c1cc[c]cc1 + O=[N+][O-]; 307.6
C-C: C[CH]O + O=[N+]([O-])c1ccc([CH]O)cc1; 300.3

**CN(C)c1cc2cccc(C(C)(C)C)c2[nH]1**

C-H: CN(C)c1[c]c2cccc(C(C)(C)C)c2[nH]1 + hydrogen atom ([H]); 501.9
C-H: CN(C)c1cc2[c]ccc(C(C)(C)C)c2[nH]1 + hydrogen atom ([H]); 473.6
C-H: CN(C)c1cc2c[c]cc(C(C)(C)C)c2[nH]1 + hydrogen atom ([H]); 471.4
C-H: CN(C)c1cc2cc[c]c(C(C)(C)C)c2[nH]1 + hydrogen atom ([H]); 465.4
C-N: C[N]C + CC(C)(C)c1cccc2c[c][nH]c12; 429.0
C-H: [CH2]C(C)(C)c1cccc2cc(N(C)C)[nH]c12 + hydrogen atom ([H]); 417.6
C-C: CN(C)c1cc2ccc[c]c2[nH]1 + tert-butyl radical (C[C](C)C); 411.2
C-H: [CH2]N(C)c1cc2cccc(C(C)(C)C)c2[nH]1 + hydrogen atom ([H]); 380.3
N-H: CN(C)C1=Cc2cccc(C(C)(C)C)c2[N]1 + hydrogen atom ([H]); 334.4
C-C: C[C](C)c1cccc2cc(N(C)C)[nH]c12 + methyl radical ([CH3]); 316.7
C-N: methyl radical ([CH3]) + C[N]c1cc2cccc(C(C)(C)C)c2[nH]1; 258.2

**Cc1nc(CP(C)C)ns1**

C-C: methyl radical ([CH3]) + CP(C)Cc1n[c]sn1; 444.3
C-C: Cc1n[c]ns1 + [CH2]P(C)C; 430.7
C-H: [CH2]P(C)Cc1nsc(C)n1 + hydrogen atom ([H]); 408.6
C-H: [CH2]c1nc(CP(C)C)ns1 + hydrogen atom ([H]); 379.5
C-H: Cc1nc([CH]P(C)C)ns1 + hydrogen atom ([H]); 369.5
C-P: [CH2]c1nsc(C)n1 + C[P]C; 271.9

**CC(=O)Nc1cccc(NC(=O)CF)c1**

C-N: CC(=O)Nc1c[c]ccc1 + [NH]C(=O)CF; 482.2
C-H: CC(=O)Nc1cc[c]c(NC(=O)CF)c1 + hydrogen atom ([H]); 477.1
C-H: CC(=O)Nc1[c]ccc(NC(=O)CF)c1 + hydrogen atom ([H]); 476.3
C-H: CC(=O)Nc1[c]c(NC(=O)CF)ccc1 + hydrogen atom ([H]); 475.3
C-H: CC(=O)Nc1c[c]cc(NC(=O)CF)c1 + hydrogen atom ([H]); 472.3
C-N: CC([NH])=O + O=C(CF)Nc1c[c]ccc1; 462.5
C-F: [CH2]C(=O)Nc1cccc(NC(C)=O)c1 + fluorine atom ([F]); 452.2
N-H: CC(=O)Nc1cccc([N]C(=O)CF)c1 + hydrogen atom ([H]); 424.6
C-H: [CH2]C(=O)Nc1cccc(NC(=O)CF)c1 + hydrogen atom ([H]); 410.2
N-H: CC(=O)[N]c1cccc(NC(=O)CF)c1 + hydrogen atom ([H]); 407.1
C-H: CC(=O)Nc1cccc(NC(=O)[CH]F)c1 + hydrogen atom ([H]); 398.0
C-C: CC(=O)Nc1cccc(N[C]=O)c1 + [CH2]F; 371.7
C-C: methyl radical ([CH3]) + O=[C]Nc1cccc(NC(=O)CF)c1; 368.1
C-N: CC(=O)Nc1cccc([NH])c1 + O=[C]CF; 367.6
C-N: acetyl radical (C[C]=O) + [NH]c1cccc(NC(=O)CF)c1; 351.3

**CC(C)(C)CC(=O)Nc1cccc(O)c1**

C-H: CC(C)(C)CC(=O)Nc1cc[c]c(O)c1 + hydrogen atom ([H]); 480.3
C-H: CC(C)(C)CC(=O)Nc1[c]ccc(O)c1 + hydrogen atom ([H]); 477.1
C-H: CC(C)(C)CC(=O)Nc1[c]c(O)ccc1 + hydrogen atom ([H]); 474.4
C-H: CC(C)(C)CC(=O)Nc1c[c]cc(O)c1 + hydrogen atom ([H]); 472.3
C-O: CC(C)(C)CC(=O)Nc1c[c]ccc1 + hydroxyl radical ([OH]); 469.5
C-N: CC(C)(C)CC([NH])=O + Oc1c[c]ccc1; 464.6
C-H: [CH2]C(C)(C)CC(=O)Nc1cccc(O)c1 + hydrogen atom ([H]); 429.5
N-H: CC(C)(C)CC(=O)[N]c1cccc(O)c1 + hydrogen atom ([H]); 406.6
C-H: CC(C)(C)[CH]C(=O)Nc1cccc(O)c1 + hydrogen atom ([H]); 395.3
O-H: CC(C)(C)CC(=O)Nc1cccc([O])c1 + hydrogen atom ([H]); 369.6
C-C: [CH2]C(C)(C)C + O=[C]Nc1cccc(O)c1; 368.1
C-C: methyl radical ([CH3]) + C[C](C)CC(=O)Nc1cccc(O)c1; 362.7
C-N: CC(C)(C)C[C]=O + [NH]c1cccc(O)c1; 348.9
C-C: tert-butyl radical (C[C](C)C) + [CH2]C(=O)Nc1cccc(O)c1; 346.6

**CC(C)c1cnccc1C(F)(F)F**

C-F: CC(C)c1cnccc1[C](F)F + fluorine atom ([F]); 501.3
C-H: CC(C)c1cnc[c]c1C(F)(F)F + hydrogen atom ([H]); 477.5
C-H: CC(C)c1cn[c]cc1C(F)(F)F + hydrogen atom ([H]); 453.2
C-C: CC(C)c1[c]ccnc1 + F[C](F)F; 445.7
C-H: CC(C)c1[c]nccc1C(F)(F)F + hydrogen atom ([H]); 445.2
C-C: isopropyl radical (C[CH]C) + FC(F)(F)c1[c]cncc1; 426.3
C-H: [CH2]C(C)c1cnccc1C(F)(F)F + hydrogen atom ([H]); 425.0
C-H: C[C](C)c1cnccc1C(F)(F)F + hydrogen atom ([H]); 381.1
C-C: methyl radical ([CH3]) + C[CH]c1cnccc1C(F)(F)F; 319.8

**C=CCC(=O)OC**

C-H: [CH]=CCC(=O)OC + hydrogen atom ([H]); 465.5
C-H: C=[C]CC(=O)OC + hydrogen atom ([H]); 456.6
C-O: C=CC[C]=O + methoxy radical (C[O]); 418.7
C-H: [CH2]OC(=O)CC=C + hydrogen atom ([H]); 416.2
C-C: vinyl radical ([CH]=C) + [CH2]C(=O)OC; 402.6
C-O: C=CCC([O])=O + methyl radical ([CH3]); 367.4
C-H: C=C[CH]C(=O)OC + hydrogen atom ([H]); 340.7
C-C: allyl radical ([CH2]C=C) + CO[C]=O; 328.4

**N#CC(Cc1ccc(Cl)cc1)C1CO1**

C-C: [C]#N + Clc1ccc(C[CH]C2CO2)cc1; 489.7
C-H: N#CC(Cc1c[c]c(Cl)cc1)C1CO1 + hydrogen atom ([H]); 479.2
C-H: N#CC(Cc1[c]cc(Cl)cc1)C1CO1 + hydrogen atom ([H]); 473.3
C-C: [CH2]C(C#N)C1CO1 + Clc1cc[c]cc1; 441.3
C-H: N#CC(Cc1ccc(Cl)cc1)C1[CH]O1 + hydrogen atom ([H]); 439.5
C-H: N#CC(Cc1ccc(Cl)cc1)[C]1CO1 + hydrogen atom ([H]); 434.6
C-Cl: N#CC(Cc1cc[c]cc1)C1CO1 + chlorine atom ([Cl]); 406.0
C-H: N#CC([CH]c1ccc(Cl)cc1)C1CO1 + hydrogen atom ([H]); 382.1
C-H: N#C[C](Cc1ccc(Cl)cc1)C1CO1 + hydrogen atom ([H]); 374.8
C-C: N#C[CH]Cc1ccc(Cl)cc1 + [CH]1CO1; 370.6
C-C: N#C[CH]C1CO1 + [CH2]c1ccc(Cl)cc1; 288.8